## Computed proton affinities (isolated molecules, 298.15 K, ±0.02 eV)

### CC(C)(C)c1cc(O)oc1C(=O)O

| ion formed | atom | proton affinity (eV) |
| --- | --- | --- |
| CC(C)(C)c1cc(O)oc1C(O)=[OH+] | O | 9.087 |
| CC(C)(C)c1cc([OH2+])oc1C(=O)O | O | 7.105 |

### OOC1CCCC1

| ion formed | atom | proton affinity (eV) |
| --- | --- | --- |
| O[OH+]C1CCCC1 | O | 8.026 |
| [OH2+]OC1CCCC1 | O | 7.624 |

### C=CC(C#N)OCC=Cc1ccc(F)cc1

| ion formed | atom | proton affinity (eV) |
| --- | --- | --- |
| C=CC(C#[NH+])OCC=Cc1ccc(F)cc1 | N | 8.276 |
| C=CC(C#N)[OH+]CC=Cc1ccc(F)cc1 | O | 8.274 |

### O=C(CBr)NCCl

| ion formed | atom | proton affinity (eV) |
| --- | --- | --- |
| [OH+]=C(CBr)NCCl | O | 8.667 |

### CC(=O)CC(=N)OCc1ccc([N+](=O)[O-])cc1

| ion formed | atom | proton affinity (eV) |
| --- | --- | --- |
| CC(=O)CC(=[NH2+])OCc1ccc([N+](=O)[O-])cc1 | N | 9.813 |

### NC1CNCCCO1

| ion formed | atom | proton affinity (eV) |
| --- | --- | --- |
| NC1C[NH2+]CCCO1 | N | 9.932 |
| [NH3+]C1CNCCCO1 | N | 9.867 |

### C#Cc1c(S)cccc1C(C)=O

| ion formed | atom | proton affinity (eV) |
| --- | --- | --- |
| C#Cc1c(S)cccc1C(C)=[OH+] | O | 9.176 |
| C#Cc1c([SH2+])cccc1C(C)=O | S | 8.151 |

### COc1ccc(C(Cl)CCc2ccccc2)cc1

| ion formed | atom | proton affinity (eV) |
| --- | --- | --- |
| C[OH+]c1ccc(C(Cl)CCc2ccccc2)cc1 | O | 8.209 |

### COc1cccc(S(=O)(=O)NCS)c1

| ion formed | atom | proton affinity (eV) |
| --- | --- | --- |
| COc1cccc(S(=O)(=[OH+])NCS)c1 | O | 8.578 |
| COc1cccc(S(=O)(=O)NC[SH2+])c1 | S | 8.472 |
| C[OH+]c1cccc(S(=O)(=O)NCS)c1 | O | 7.940 |

### COCC1C=CCCC1C1CO1

| ion formed | atom | proton affinity (eV) |
| --- | --- | --- |
| C[OH+]CC1C=CCCC1C1CO1 | O | 9.486 |

### NC(=O)C1CCC(c2ccccc2)CC1

| ion formed | atom | proton affinity (eV) |
| --- | --- | --- |
| NC(=[OH+])C1CCC(c2ccccc2)CC1 | O | 9.279 |